# Bond dissociation enthalpies (calculated, isolated molecules, 298.15 K, ±2 kJ/mol)

## C=Cc1cscc1Cc1ccccc1

bond	radicals formed	bond dissociation enthalpy (kJ/mol)
C-H	C=Cc1cscc1[CH]c1ccccc1 + hydrogen atom ([H])	355
C-C	[CH2]c1cscc1C=C + phenyl radical ([c]1ccccc1)	384
C-C	C=Cc1[c]csc1 + benzyl radical ([CH2]c1ccccc1)	389
C-H	C=[C]c1cscc1Cc1ccccc1 + hydrogen atom ([H])	430
C-H	[CH]=Cc1cscc1Cc1ccccc1 + hydrogen atom ([H])	466
C-H	C=Cc1cscc1Cc1c[c]ccc1 + hydrogen atom ([H])	471
C-H	C=Cc1cscc1Cc1[c]cccc1 + hydrogen atom ([H])	471
C-H	C=Cc1cscc1Cc1cc[c]cc1 + hydrogen atom ([H])	472
C-H	C=Cc1[c]scc1Cc1ccccc1 + hydrogen atom ([H])	492
C-H	C=Cc1cs[c]c1Cc1ccccc1 + hydrogen atom ([H])	493
C-C	vinyl radical ([CH]=C) + [c]1cscc1Cc1ccccc1	495

## C=Cc1cscc1F

bond	radicals formed	bond dissociation enthalpy (kJ/mol)
C-H	C=[C]c1cscc1F + hydrogen atom ([H])	439
C-H	[CH]=Cc1cscc1F + hydrogen atom ([H])	468
C-H	C=Cc1[c]scc1F + hydrogen atom ([H])	494
C-H	C=Cc1cs[c]c1F + hydrogen atom ([H])	502
C-C	vinyl radical ([CH]=C) + Fc1[c]csc1	504
C-F	C=Cc1[c]csc1 + fluorine atom ([F])	522

## C=Cc1cscc1NC(C)=O

bond	radicals formed	bond dissociation enthalpy (kJ/mol)
C-N	C=Cc1cscc1[NH] + acetyl radical (C[C]=O)	340
C-C	C=Cc1cscc1N[C]=O + methyl radical ([CH3])	372
N-H	C=Cc1cscc1[N]C(C)=O + hydrogen atom ([H])	392
C-H	[CH2]C(=O)Nc1cscc1C=C + hydrogen atom ([H])	409
C-H	C=[C]c1cscc1NC(C)=O + hydrogen atom ([H])	424
C-H	[CH]=Cc1cscc1NC(C)=O + hydrogen atom ([H])	454
C-N	C=Cc1[c]csc1 + CC([NH])=O	464
C-H	C=Cc1[c]scc1NC(C)=O + hydrogen atom ([H])	493
C-H	C=Cc1cs[c]c1NC(C)=O + hydrogen atom ([H])	495
C-C	vinyl radical ([CH]=C) + CC(=O)Nc1[c]csc1	495

## C=Cc1cscc1S

bond	radicals formed	bond dissociation enthalpy (kJ/mol)
S-H	C=Cc1cscc1[S] + hydrogen atom ([H])	327
C-S	C=Cc1[c]csc1 + sulfanyl radical ([SH])	373
C-H	C=[C]c1cscc1S + hydrogen atom ([H])	431
C-H	[CH]=Cc1cscc1S + hydrogen atom ([H])	470
C-H	C=Cc1[c]scc1S + hydrogen atom ([H])	491
C-H	C=Cc1cs[c]c1S + hydrogen atom ([H])	497
C-C	vinyl radical ([CH]=C) + Sc1[c]csc1	500

## C=Cc1cscc1S(C)(=O)=O

bond	radicals formed	bond dissociation enthalpy (kJ/mol)
C-S	C=Cc1cscc1[S](=O)=O + methyl radical ([CH3])	306
C-S	C=Cc1[c]csc1 + C[S](=O)=O	353
C-H	[CH2]S(=O)(=O)c1cscc1C=C + hydrogen atom ([H])	437
C-H	C=[C]c1cscc1S(C)(=O)=O + hydrogen atom ([H])	437
C-H	[CH]=Cc1cscc1S(C)(=O)=O + hydrogen atom ([H])	467
C-H	C=Cc1[c]scc1S(C)(=O)=O + hydrogen atom ([H])	494
C-H	C=Cc1cs[c]c1S(C)(=O)=O + hydrogen atom ([H])	503
C-C	vinyl radical ([CH]=C) + CS(=O)(=O)c1[c]csc1	504

## C=Cc1cscc1SC

bond	radicals formed	bond dissociation enthalpy (kJ/mol)
C-S	C=Cc1cscc1[S] + methyl radical ([CH3])	274
C-S	C=Cc1[c]csc1 + C[S]	369
C-H	[CH2]Sc1cscc1C=C + hydrogen atom ([H])	396
C-H	C=[C]c1cscc1SC + hydrogen atom ([H])	435
C-H	[CH]=Cc1cscc1SC + hydrogen atom ([H])	465
C-H	C=Cc1[c]scc1SC + hydrogen atom ([H])	490
C-H	C=Cc1cs[c]c1SC + hydrogen atom ([H])	496
C-C	vinyl radical ([CH]=C) + CSc1[c]csc1	501

## C=Cc1cscc1[N+](=O)[O-]

bond	radicals formed	bond dissociation enthalpy (kJ/mol)
C-N	C=Cc1[c]csc1 + O=[N+][O-]	300
C-H	C=[C]c1cscc1[N+](=O)[O-] + hydrogen atom ([H])	436
C-H	[CH]=Cc1cscc1[N+](=O)[O-] + hydrogen atom ([H])	466
C-H	C=Cc1[c]scc1[N+](=O)[O-] + hydrogen atom ([H])	495
C-C	vinyl radical ([CH]=C) + O=[N+]([O-])c1[c]csc1	499
C-H	C=Cc1cs[c]c1[N+](=O)[O-] + hydrogen atom ([H])	504

## CC(=O)Nc1ccsc1

bond	radicals formed	bond dissociation enthalpy (kJ/mol)
C-N	acetyl radical (C[C]=O) + [NH]c1ccsc1	344
C-C	methyl radical ([CH3]) + O=[C]Nc1ccsc1	371
N-H	CC(=O)[N]c1ccsc1 + hydrogen atom ([H])	395
C-H	[CH2]C(=O)Nc1ccsc1 + hydrogen atom ([H])	409
C-N	CC([NH])=O + [c]1ccsc1	468
C-H	CC(=O)Nc1[c]csc1 + hydrogen atom ([H])	483
C-H	CC(=O)Nc1c[c]sc1 + hydrogen atom ([H])	493
C-H	CC(=O)Nc1[c]scc1 + hydrogen atom ([H])	496